## Computed bonds broken and formed (isolated molecules, 298.15 K, bond dissociation enthalpies in kcal/mol, machine-learned potential, ±0.6 kcal/mol)

COC(O)(Cc1cccs1)Oc1ccccc1 + CCl -> COC(O)(Cc1cccs1)OC + Clc1ccccc1; broken O-C in COC(O)(Cc1cccs1)Oc1ccccc1 104.5, C-Cl in CCl 83.6; formed O-C in COC(O)(Cc1cccs1)OC 87.6, C-Cl in Clc1ccccc1 96.9; ΔH 188.1 - 184.5 = 3.6 kcal/mol

COP(C)(=O)OCc1ccco1 + [H][H] -> COP(C)(=O)O + Cc1ccco1; broken O-C in COP(C)(=O)OCc1ccco1 76.6, H-H in [H][H] 104.1; formed O-H in COP(C)(=O)O 114.1, C-H in Cc1ccco1 87.0; ΔH 180.7 - 201.1 = -20.4 kcal/mol

N#CC(N)CC1CO1 + OO -> N#CC(O)CC1CO1 + NO; broken C-N in N#CC(N)CC1CO1 78.7, O-O in OO 50.1; formed C-O in N#CC(O)CC1CO1 86.5, N-O in NO 63.6; ΔH 128.8 - 150.1 = -21.3 kcal/mol

O=C1OC(Cc2ccccc2)CC1CO + ClCl -> O=C1OC(Cc2cccc(Cl)c2)CC1CO + Cl; broken C-H in O=C1OC(Cc2ccccc2)CC1CO 113.5, Cl-Cl in ClCl 57.8; formed C-Cl in O=C1OC(Cc2cccc(Cl)c2)CC1CO 97.4, H-Cl in Cl 103.0; ΔH 171.3 - 200.4 = -29.1 kcal/mol